# Proton affinities of CC1COCCC1C#N, calculated (gas phase, 298.15 K, machine-learned potential, ±0.5 kcal/mol)

ion formed: atom; proton affinity (kcal/mol)
- CC1COCCC1C#[NH+]: N; 192.1
- CC1C[OH+]CCC1C#N: O; 190.2